## Calculated vibrations of C/C=C\C=N/CC, C6H11N (isolated molecules, harmonic)

Harmonic vibrations (cm^-1): 30, 70, 121, 151, 236, 253, 314, 356, 503, 526, 678, 727, 804, 874, 938, 940, 1007, 1029, 1064, 1065, 1126, 1140, 1180, 1280, 1313, 1374, 1385, 1418, 1426, 1457, 1482, 1491, 1496, 1496, 1510, 1652, 1694, 3005, 3042, 3045, 3048, 3098, 3124, 3128, 3131, 3145, 3161, 3196
Zero-point energy: 4.323 eV
Entropy at 298.15 K (vibrations below 60 cm^-1 counted as 60): 380.6 J/(mol K)
Rotational constants (GHz): 10.942, 1.010, 0.941